# Calculated bonds broken and formed (isolated molecules, 298.15 K, bond dissociation enthalpies in kJ/mol, machine-learned potential, ±2 kJ/mol)

CC(=O)c1ccc(C(C)(C)C)nc1 + N (ammonia) → CC(C)(C)N + CC(=O)c1cccnc1 (3-acetylpyridine); broken C-C in CC(=O)c1ccc(C(C)(C)C)nc1 402, N-H in N (ammonia) 449; formed C-N in CC(C)(C)N 359, C-H in CC(=O)c1cccnc1 (3-acetylpyridine) 450; ΔH 851 - 809 = 42 kJ/mol

CS(=O)(=O)C1CN(C(N)=O)CCO1 + N (ammonia) → CS(=O)(=O)C1CN(N)CCO1 + NC=O (formamide); broken N-C in CS(=O)(=O)C1CN(C(N)=O)CCO1 379, N-H in N (ammonia) 449; formed N-N in CS(=O)(=O)C1CN(N)CCO1 270, C-H in NC=O (formamide) 393; ΔH 828 - 663 = 165 kJ/mol